# Computed bond strengths (gas phase, 298.15 K, ±1.9 kJ/mol)

## C1COC2NCCC2C1

bond: radicals formed; bond dissociation enthalpy (kJ/mol)
C-H: [CH]1COC2NCCC2C1 + hydrogen atom, [H]; 408
C-H: [CH]1CCOC2NCCC12 + hydrogen atom, [H]; 408
N-H: C1COC2[N]CCC2C1 + hydrogen atom, [H]; 402
C-H: [CH]1CCC2CCNC2O1 + hydrogen atom, [H]; 402
C-H: [CH]1CNC2OCCCC12 + hydrogen atom, [H]; 398
C-H: C1COC2NCC[C]2C1 + hydrogen atom, [H]; 396
C-H: C1CO[C]2NCCC2C1 + hydrogen atom, [H]; 387
C-H: [CH]1CC2CCCOC2N1 + hydrogen atom, [H]; 374

## ONc1nnc[nH]1

C-H: ONc1nn[c][nH]1 + hydrogen atom, [H]; 496
C-N: [NH]O + [c]1nnc[nH]1; 383
N-H: ONC1=NN=C[N]1 + hydrogen atom, [H]; 366
N-H: O[N]c1nnc[nH]1 + hydrogen atom, [H]; 319
O-H: [O]Nc1nnc[nH]1 + hydrogen atom, [H]; 306
N-O: hydroxyl radical, [OH] + [NH]c1nnc[nH]1; 195

## C#CC(C)(C)CCl

C-H: [C]#CC(C)(C)CCl + hydrogen atom, [H]; 557
C-C: [C]#C + C[C](C)CCl; 500
C-H: C#CC([CH2])(C)CCl + hydrogen atom, [H]; 433
C-H: C#CC(C)(C)[CH]Cl + hydrogen atom, [H]; 414
C-Cl: C#CC([CH2])(C)C + chlorine atom, [Cl]; 360
C-C: C#C[C](C)CCl + methyl radical, [CH3]; 323
C-C: C#C[C](C)C + [CH2]Cl; 315

## BCC#CC

C-C: BCC#[C] + methyl radical, [CH3]; 529
C-C: B[CH2] + [C]#CC; 490
B-H: [BH]CC#CC + hydrogen atom, [H]; 446
C-B: [BH2] + [CH2]C#CC; 391
C-H: BCC#C[CH2] + hydrogen atom, [H]; 377
C-H: B[CH]C#CC + hydrogen atom, [H]; 340

## CCOc1ncn[nH]1

C-H: CCOc1n[c]n[nH]1 + hydrogen atom, [H]; 495
C-O: CC[O] + [c]1ncn[nH]1; 468
C-H: [CH2]COc1ncn[nH]1 + hydrogen atom, [H]; 431
N-H: CCOC1=NC=N[N]1 + hydrogen atom, [H]; 415
C-H: C[CH]Oc1ncn[nH]1 + hydrogen atom, [H]; 411
C-C: methyl radical, [CH3] + [CH2]Oc1ncn[nH]1; 381
C-O: ethyl radical, [CH2]C + [O]c1ncn[nH]1; 277

## N#CC(N)CC(N)=O

N-H: N#CC(N)CC([NH])=O + hydrogen atom, [H]; 475
C-C: [C]#N + N[CH]CC(N)=O; 464
N-H: N#CC([NH])CC(N)=O + hydrogen atom, [H]; 431
C-N: N#CC(N)C[C]=O + amino radical, [NH2]; 421
C-H: N#CC(N)[CH]C(N)=O + hydrogen atom, [H]; 410
C-C: [CH2]C(N)C#N + N[C]=O; 374
C-H: N#C[C](N)CC(N)=O + hydrogen atom, [H]; 340
C-N: N#C[CH]CC(N)=O + amino radical, [NH2]; 330
C-C: N#C[CH]N + [CH2]C(N)=O; 299

## NNc1nnc(N)o1

C-N: NNc1nn[c]o1 + amino radical, [NH2]; 484
C-N: [NH]N + Nc1nn[c]o1; 399
N-H: [NH]c1nnc(NN)o1 + hydrogen atom, [H]; 357
N-H: [NH]Nc1nnc(N)o1 + hydrogen atom, [H]; 353
N-H: N[N]c1nnc(N)o1 + hydrogen atom, [H]; 309
N-N: amino radical, [NH2] + [NH]c1nnc(N)o1; 202

## Nc1ccc(C=S)cc1

C-H: Nc1c[c]c(C=S)cc1 + hydrogen atom, [H]; 478
C-H: Nc1[c]cc(C=S)cc1 + hydrogen atom, [H]; 474
C-N: amino radical, [NH2] + S=Cc1cc[c]cc1; 446
C-C: Nc1cc[c]cc1 + [CH]=S; 441
C-H: Nc1ccc([C]=S)cc1 + hydrogen atom, [H]; 384
N-H: [NH]c1ccc(C=S)cc1 + hydrogen atom, [H]; 380